**Calculated proton affinities of C#CC(=C)C1CO1 (gas phase, 298.15 K, ±1.8 kJ/mol)**

ion formed: atom; proton affinity (kJ/mol)
- C#CC(=C)C1C[OH+]1: O; 811.8